# Tautomeric equilibria, computed (isolated molecules, 298.15 K, from a machine-learned potential, ±0.5 kcal/mol)

tautomer A	tautomer B	ΔH (A to B) (kcal/mol)	ΔG (A to B) (kcal/mol)
OC1=C(c2ccc(Cl)cc2)CN1	O=C1NCC1c1ccc(Cl)cc1	-25.6	-25.6
OC1=NCC1c1ccc(Cl)cc1	O=C1NCC1c1ccc(Cl)cc1	-15.4	-15.7